Calculated geometry (gas phase, Å, at the energy minimum)

FC(F)(F)c1ccccc1Cc1ccccc1, C14H11F3

28
C14H11F3
F -3.4666 -0.0162 -0.9497
H 2.5135 1.6544 3.1723
C -0.9990 0.0403 0.5715
H -0.2442 -2.2265 1.8610
C 2.1713 -0.4490 3.4401
C 0.3612 -1.3762 2.1486
C 0.7755 -0.3732 -1.1884
H 2.9713 -0.5715 4.1563
H -1.5828 0.6720 -4.0405
H 2.2324 -0.7331 -2.7164
C 0.3793 -0.0351 -3.5392
C 1.3920 -1.5382 3.0693
C 0.0955 -0.1289 1.5882
C -2.7634 0.8772 -1.6618
C 1.2226 -0.4103 -2.5056
C -1.3590 0.4116 -1.9298
C -0.5173 0.0340 -0.8697
F -3.4491 1.0972 -2.7864
C 0.8825 0.9584 1.9684
H 1.4454 -0.6645 -0.3922
H -1.5292 0.9720 0.7665
C 1.9131 0.8018 2.8871
H 0.7186 -0.0600 -4.5642
F -2.7880 2.0268 -0.9664
H 0.6864 1.9318 1.5367
H 1.5838 -2.5128 3.4958
H -1.7309 -0.7590 0.6949
C -0.9149 0.3770 -3.2463

Rotational constants (GHz): 0.868, 0.281, 0.240

CO[C@@H](N)C(=O)OCN(C)C, C6H14N2O3

25
C6H14N2O3
H 0.3007 3.5277 -0.2363
N -1.5870 -1.8926 -0.3827
C -2.6032 -1.5906 0.6112
C -1.7976 -1.1493 -1.6156
H 0.5851 2.5091 -1.4891
H -2.6208 -0.5301 0.8867
H 0.4454 -2.0929 -0.6562
H -1.0260 -1.4102 -2.3359
H 3.1601 0.2452 0.8422
H -2.4226 -2.1808 1.5082
C 0.9733 1.7122 0.3038
H 0.5711 1.7508 1.3197
N 0.2166 2.5702 -0.5479
H -3.5795 -1.8597 0.2124
O 2.3356 2.0800 0.3161
H 2.6872 1.2910 2.2039
O 1.2381 -0.0507 -1.3138
H -1.7743 -0.0635 -1.4602
O 0.0952 -0.4708 0.5914
C 3.1042 1.2795 1.1925
H 4.1045 1.6996 1.2116
H -2.7703 -1.4154 -2.0256
H -0.1654 -2.4360 0.9984
C -0.2693 -1.8173 0.1124
C 0.7988 0.2948 -0.2473

Rotational constants (GHz): 2.098, 0.596, 0.562

COc1ccc([C@@H]2O[C@@H]2C(C)(C)C)cc1, C13H18O2

33
C13H18O2
H -1.8102 2.2940 3.5140
C 0.3112 0.8099 -0.9820
H -1.4973 0.6511 4.0820
H 2.7812 -3.4797 -1.9777
C 1.9598 -0.8735 -1.5398
C -0.2134 -0.9209 -2.5867
C 1.5769 0.2656 -0.8318
H 2.2667 0.7248 -0.1376
H 3.3885 -2.4582 -3.3042
C -1.1763 0.9115 1.9565
H 2.9501 -1.2769 -1.3965
H -2.6396 0.1568 0.5423
H 0.7650 -0.0527 2.0188
H -1.3499 2.9576 1.2590
C -0.2795 -0.3187 1.8641
C -2.6061 0.5438 1.5614
C -0.0956 2.0329 -0.2418
H -0.5727 -1.0263 2.6412
H -0.1467 1.7212 3.6858
H -0.3676 -0.8184 0.9020
O 1.3227 -2.5841 -3.1516
H -3.2686 1.4091 1.6239
C -1.1565 1.4282 3.3973
C -0.7480 2.0681 1.0760
C 1.0594 -1.4711 -2.4163
H -0.8956 -1.3972 -3.2761
C -0.5764 0.2110 -1.8798
H 2.6236 -4.0212 -3.6628
H -1.5650 0.6307 -2.0184
H -0.2950 2.8903 -0.8804
C 2.6064 -3.1583 -3.0059
H -2.9945 -0.2248 2.2302
O 0.6433 2.3756 0.9350

Rotational constants (GHz): 1.314, 0.306, 0.300